**Reaction enthalpies from bond strengths, calculated (gas phase, 298.15 K, bond dissociation enthalpies in kcal/mol, ±0.6 kcal/mol)**

C#CC(=O)C(=O)c1ccc(F)cc1 + ammonia (N) → NC(=O)C(=O)c1ccc(F)cc1 + acetylene (C#C): ΔH -14.6 kcal/mol
  broken: C-C in C#CC(=O)C(=O)c1ccc(F)cc1 110.7, N-H in ammonia (N) 107.2
  formed: C-N in NC(=O)C(=O)c1ccc(F)cc1 99.3, C-H in acetylene (C#C) 133.2